**Electron affinities of radicals (computed, isolated molecules, 298.15 K, machine-learned potential, ±1.9 kJ/mol)**

radical: anion, electron affinity (kJ/mol)
CC1COC(C[NH])C1: CC1COC(C[NH-])C1, 85.8
CC1[CH]C(=O)N(F)C1: CC1[CH-]C(=O)N(F)C1, 206.5
[O]N=Cc1cnncn1: [O-]N=Cc1cnncn1, 266.8
[O]c1cccnn1: [O-]c1cccnn1, 298.5
N#C[CH]OC(=O)CF: N#C[CH-]OC(=O)CF, 200.7
N#CCOC(=O)[CH]F: N#CCOC(=O)[CH-]F, 213.6
[O]C(=O)C1CO1: O=C([O-])C1CO1, 357.6
O=C(O)[C]1CO1: O=C(O)[C-]1CO1, 167.3
[C]#CC(C)=N: [C-]#CC(C)=N, 338.7